## Bond strengths of CC(C)(C)CNC(=O)c1cccc(C(F)(F)F)c1, calculated (gas phase, 298.15 K, from a machine-learned potential, ±0.7 kcal/mol)

bond: radicals formed, bond dissociation enthalpy (kcal/mol)
C-F: CC(C)(C)CNC(=O)c1cccc([C](F)F)c1 + [F] (fluorine atom), 119.3
C-H: CC(C)(C)CNC(=O)c1cc[c]c(C(F)(F)F)c1 + [H] (hydrogen atom), 114.3
C-H: CC(C)(C)CNC(=O)c1c[c]cc(C(F)(F)F)c1 + [H] (hydrogen atom), 113.4
C-H: CC(C)(C)CNC(=O)c1[c]c(C(F)(F)F)ccc1 + [H] (hydrogen atom), 111.9
C-H: CC(C)(C)CNC(=O)c1[c]ccc(C(F)(F)F)c1 + [H] (hydrogen atom), 111.3
C-C: CC(C)(C)CNC(=O)c1c[c]ccc1 + F[C](F)F, 110.3
N-H: CC(C)(C)C[N]C(=O)c1cccc(C(F)(F)F)c1 + [H] (hydrogen atom), 105.8
C-H: [CH2]C(C)(C)CNC(=O)c1cccc(C(F)(F)F)c1 + [H] (hydrogen atom), 102.0
C-C: CC(C)(C)CN[C]=O + FC(F)(F)c1c[c]ccc1, 101.3
C-N: CC(C)(C)C[NH] + O=[C]c1cccc(C(F)(F)F)c1, 97.3
C-N: [CH2]C(C)(C)C + [NH]C(=O)c1cccc(C(F)(F)F)c1, 96.7
C-H: CC(C)(C)[CH]NC(=O)c1cccc(C(F)(F)F)c1 + [H] (hydrogen atom), 94.1
C-C: [CH3] (methyl radical) + C[C](C)CNC(=O)c1cccc(C(F)(F)F)c1, 88.2
C-C: C[C](C)C (tert-butyl radical) + [CH2]NC(=O)c1cccc(C(F)(F)F)c1, 81.4